# Conformers, computed (gas phase, atoms numbered as in the SMILES, hydrogens last, machine-learned potential, ±0.1 kcal/mol)

## CNC1CCCNCCC1

conformer: shape; relative energy (kcal/mol)
1: C1-N2-C3-C4 -66°; 0.00
2: C1-N2-C3-C4 160°; 0.31
3: C1-N2-C3-C4 -63°; 0.51
4: C1-N2-C3-C4 -66°; 1.59
5: C1-N2-C3-C4 61°; 1.64

## CCO[C@H]1CC[C@H](OC)O[C@H]1CCC[C@@]12CCC[C@H]1CSC2

conformer: shape | relative energy (kcal/mol)
1: C1-C2-O3-C4 71°; C2-O3-C4-C5 69°; C6-C7-O8-C9 176°; O10-C11-C12-C13 178°; C11-C12-C13-C14 174°; O3 on C4 axial; O8 on C7 axial; C12 on C11 equatorial | 0.00
2: C1-C2-O3-C4 84°; C2-O3-C4-C5 91°; C6-C7-O8-C9 175°; O10-C11-C12-C13 -65°; C11-C12-C13-C14 178°; O3 on C4 axial; O8 on C7 axial; C12 on C11 equatorial | 0.26
3: C1-C2-O3-C4 -180°; C2-O3-C4-C5 129°; C6-C7-O8-C9 177°; O10-C11-C12-C13 -61°; C11-C12-C13-C14 180°; O3 on C4 axial; O8 on C7 axial; C12 on C11 equatorial | 1.67
4: C1-C2-O3-C4 180°; C2-O3-C4-C5 128°; C6-C7-O8-C9 176°; O10-C11-C12-C13 -63°; C11-C12-C13-C14 177°; O3 on C4 axial; O8 on C7 axial; C12 on C11 equatorial | 2.02
5: C1-C2-O3-C4 -84°; C2-O3-C4-C5 152°; C6-C7-O8-C9 174°; O10-C11-C12-C13 -45°; C11-C12-C13-C14 -56°; O3 on C4 equatorial; O8 on C7 equatorial; C12 on C11 axial | 2.26

## CC(C)CC(=O)CCc1ccccc1

1: C1-C2-C4-C5 -70°; C2-C4-C5-O6 -5°; C4-C5-C7-C8 -111°; C5-C7-C8-C9 61°; C7-C8-C9-C10 77° | 0.00
2: C1-C2-C4-C5 166°; C2-C4-C5-O6 -5°; C4-C5-C7-C8 -114°; C5-C7-C8-C9 61°; C7-C8-C9-C10 77° | 0.00
3: C1-C2-C4-C5 -165°; C2-C4-C5-O6 -97°; C4-C5-C7-C8 -143°; C5-C7-C8-C9 67°; C7-C8-C9-C10 -101° | 0.04
4: C1-C2-C4-C5 -166°; C2-C4-C5-O6 3°; C4-C5-C7-C8 -113°; C5-C7-C8-C9 60°; C7-C8-C9-C10 -95° | 0.22
5: C1-C2-C4-C5 -70°; C2-C4-C5-O6 -4°; C4-C5-C7-C8 117°; C5-C7-C8-C9 -62°; C7-C8-C9-C10 -82° | 0.25

## CN(C)CN[C@H]1CCS[C@@](NN)(C(N)=O)C1

1: C1-N2-C4-N5 -67°; N2-C4-N5-C6 171°; C4-N5-C6-C7 65°; S9-C10-N11-N12 68°; C10-N11-N12-H32 45°; N5 on C6 equatorial; N11 on C10 axial; C13 on C10 equatorial | 0.00
2: C1-N2-C4-N5 64°; N2-C4-N5-C6 154°; C4-N5-C6-C7 64°; S9-C10-N11-N12 68°; C10-N11-N12-H32 45°; N5 on C6 equatorial; N11 on C10 axial; C13 on C10 equatorial | 0.85
3: C1-N2-C4-N5 68°; N2-C4-N5-C6 -168°; C4-N5-C6-C7 174°; S9-C10-N11-N12 61°; C10-N11-N12-H32 -47°; N5 on C6 equatorial; N11 on C10 axial; C13 on C10 equatorial | 3.58
4: C1-N2-C4-N5 -64°; N2-C4-N5-C6 -51°; C4-N5-C6-C7 167°; S9-C10-N11-N12 -39°; C10-N11-N12-H32 -152°; N5 on C6 equatorial; N11 on C10 axial; C13 on C10 equatorial; hydrogen bond N11-H···O15 2.07 Å | 3.60
5: C1-N2-C4-N5 63°; N2-C4-N5-C6 -167°; C4-N5-C6-C7 84°; S9-C10-N11-N12 -172°; C10-N11-N12-H32 38°; N5 on C6 equatorial; N11 on C10 axial; C13 on C10 equatorial | 4.20

## Cc1cccc2nc3c(c(S(N)(=O)=O)c12)C[C@H](F)S3

1: C9-C10-S11-N12 -32°; C10-S11-N12-H26 -110° | 0.00
2: C9-C10-S11-N12 101°; C10-S11-N12-H26 65° | 0.08
3: C9-C10-S11-N12 37°; C10-S11-N12-H26 100° | 1.79
4: C9-C10-S11-N12 34°; C10-S11-N12-H26 -123° | 2.68
5: C9-C10-S11-N12 142°; C10-S11-N12-H26 -112° | 3.09

## C#CCCC(=O)OC(C)C

1: C2-C3-C4-C5 -180°; C3-C4-C5-O6 1°; C4-C5-O7-C8 -179°; C5-O7-C8-C9 -157° | 0.00
2: C2-C3-C4-C5 68°; C3-C4-C5-O6 35°; C4-C5-O7-C8 -179°; C5-O7-C8-C9 -81° | 0.43
3: C2-C3-C4-C5 -58°; C3-C4-C5-O6 137°; C4-C5-O7-C8 178°; C5-O7-C8-C9 158° | 0.77
4: C2-C3-C4-C5 -179°; C3-C4-C5-O6 -86°; C4-C5-O7-C8 -176°; C5-O7-C8-C9 -157° | 1.17